Proton affinities of CN=C(CP(C)C)OC, computed (isolated molecules, 298.15 K, ±0.5 kcal/mol)

ion formed	atom	proton affinity (kcal/mol)
C[NH+]=C(CP(C)C)OC	N	233.9
CN=C(C[PH+](C)C)OC	P	229.2
CN=C(CP(C)C)[OH+]C	O	198.5